Geometry of NCc1ccc(-c2ccncc2)cc1, C12H12N2, computed (isolated molecules, Å, at the energy minimum):

Rotational constants (GHz): 2.598, 0.304, 0.279

26
C12H12N2
H -0.6933 2.9151 -0.5648
C -0.2277 -0.4341 -0.2565
H -0.2890 -2.7518 1.2077
C -1.4397 -4.0005 -0.0982
C 1.5920 0.8040 0.7548
C -0.8070 -2.8180 0.2614
C -0.8752 -1.7177 -0.5932
H -2.7384 -3.2536 -2.9680
N 2.1169 3.3345 2.1170
C -0.2122 1.9850 -0.2903
N -2.1266 -4.1659 -1.2314
H 1.4735 -1.3306 0.7028
H -1.6605 -1.0839 -2.5001
H 2.6027 4.1974 2.3208
C 0.9997 2.0148 0.3928
H -1.3987 -4.8585 0.5606
C 0.9875 -0.4022 0.4351
C 1.6706 3.3213 0.7245
C -1.5884 -1.8868 -1.7801
H -1.7722 0.7770 -1.1257
C -0.8190 0.7770 -0.6152
H 2.5570 3.4380 0.0979
H 0.9885 4.1390 0.4685
H 1.3166 3.2919 2.7349
H 2.5296 0.8194 1.2923
C -2.1866 -3.1106 -2.0478